Tautomers, calculated (gas phase, 298.15 K, ±0.4 to 1 kcal/mol)

tautomer A: tautomer B, ΔH (A to B) (kcal/mol), ΔG (A to B) (kcal/mol)
CC(O)=CC(F)(F)F: CC(=O)CC(F)(F)F, -7.9, -8.4
CC(O)=CC(F)(F)F: C=C(O)CC(F)(F)F, 2.6, 2.6
C#CCCC(=O)SCc1ccc(C)cc1: C#CCC=C(O)SCc1ccc(C)cc1, 18.1, 17.6
O=C(Oc1nnn[nH]1)n1nc2cccc(C(O)c3ncn[nH]3)c2n1: O=C(Oc1nn[nH]n1)n1nc2cccc(C(O)c3nnc[nH]3)c2n1, 2.7, 2.4
O=C(Oc1nnn[nH]1)n1nc2cccc(C(O)c3ncn[nH]3)c2n1: O=C(Oc1nn[nH]n1)n1nc2cccc(C(O)c3ncn[nH]3)c2n1, -1.9, -2.1
O=C(Oc1nnn[nH]1)n1nc2cccc(C(O)c3ncn[nH]3)c2n1: O=C(Oc1nnn[nH]1)n1nc2cccc(C(O)c3nc[nH]n3)c2n1, 2.8, 2.5
O=C(Oc1nnn[nH]1)n1nc2cccc(C(O)c3ncn[nH]3)c2n1: O=C(Oc1nn[nH]n1)n1nc2cccc(C(O)c3nc[nH]n3)c2n1, 3.2, 2.2
CN(C)C(O)C(=O)OCCN: CN(C)C(=O)C(O)OCCN, -1.5, -2.2
CN(C)C(O)C(=O)OCCN: CN(C)C(O)=C(O)OCCN, 25.7, 25.7